Reaction enthalpies from bond strengths, computed (isolated molecules, 298.15 K, bond dissociation enthalpies in kcal/mol, ±0.6 kcal/mol)

Cc1cc(NO)cc(C(F)F)c1 + ammonia (N) -> NC(F)F + Cc1cccc(NO)c1; broken C-C in Cc1cc(NO)cc(C(F)F)c1 105.9, N-H in ammonia (N) 107.2; formed C-N in NC(F)F 100.1, C-H in Cc1cccc(NO)c1 112.4; ΔH 213.1 - 212.5 = 0.6 kcal/mol